Calculated heats of reaction (gas phase, 298.15 K, from a machine-learned potential, ±3 kJ/mol)

reaction	type	heat of reaction (kJ/mol)	ΔG (kJ/mol)	log10 K
CC(=O)OC(=O)CCC(=O)O + ClCl = CC(=O)OC(=O)CC(Cl)C(=O)O + Cl	chlorination of a saturated carbon	-99.5	-98.4	17.2
CC(=O)OC(=O)CCC(=O)O + CN = CNC(=O)CCC(=O)OC(C)=O + O	condensation of the acid with methylamine	-30.2	-27.4	4.8
CC(=O)OC(=O)CCC(=O)O + O = CC(=O)O + O=C(O)CCC(=O)O	hydrolysis of the C(=O)-O bond	-41.3	-47.5	8.3
CC(=O)OC(=O)CCC(=O)O + ClCl = O=C(O)CCC(=O)OC(=O)CCl + Cl	chlorination of a saturated carbon	-94.6	-91.3	16.0
CC(=O)OC(=O)CCO + ClCl = O=C(CCl)OC(=O)CCO + Cl	chlorination of a saturated carbon	-97.6	-92.0	16.1
CC(=O)OC(=O)CCO + O = CC(=O)O + O=C(O)CCO	hydrolysis of the C(=O)-O bond	-45.8	-50.0	8.8
CC(=O)OC(=O)CCO + C = CC(=O)OC(C)=O + CCO	exchange of groups with methane	17.5	6.6	-1.1
CC(=O)OC(=O)CCO = C=CC(=O)OC(C)=O + O	loss of water	43.7	-2.7	0.5